**Isomers, computed (isolated molecules, 298.15 K)**

**C10H15NO (±0.2 kcal/mol)**

isomer	relative enthalpy (kcal/mol)
C#C[C@]12CC[C@@H](N(C)C)[C@H]1OC2	0.1
C#C[C@]12CC[C@H](N(C)C)[C@H]1OC2	0.0
C#C[C@]12CC[C@@H](N(C)C)[C@@H]1OC2	28.9
C#C[C@]12CC[C@H](N(C)C)[C@@H]1OC2	33.1

**C6H5FO2 (±0.4 kcal/mol)**

isomer	relative enthalpy (kcal/mol)
O=c1ccoc(CF)c1	3.8
CC(=O)c1ccc(F)o1	0.0
CC(=O)c1cocc1F	6.3
OOc1ccc(F)cc1	47.6

**C15H15N (±0.7 kcal/mol)**

isomer	relative enthalpy (kcal/mol)
Nc1ccc(/C=C/Cc2ccccc2)cc1	0.0
Cc1ccc(C/N=C/c2ccccc2)cc1	2.0

**C10H11FS (±0.2 kcal/mol)**

isomer	relative enthalpy (kcal/mol)
FC/C=C(/c1cccs1)C1CC1	1.2
FC/C=C(\c1cccs1)C1CC1	0.0

**C15H26N2 (±0.3 kcal/mol)**

isomer	relative enthalpy (kcal/mol)
C[C@H]([C@H]1CC[C@@H]2C[C@@H]3CC[C@]321)N1CCCNC1	27.5
C[C@H]([C@@H]1CC[C@H]2C[C@H]3CC[C@@]231)N1CCCNC1	0.0

**C5H9NO2Si (±0.4 kcal/mol)**

isomer	relative enthalpy (kcal/mol)
CC(=O)C[C@](O)([SiH3])C#N	13.2
CC(=O)O/C=C/C=N/[SiH3]	5.6
O=C(O)C/N=C/C=C/[SiH3]	13.6
N#C[C@H](O)CC(=O)C[SiH3]	10.5
NC(=O)/C=C/C(=O)C[SiH3]	0.0
N#C[C@](O)(C[SiH3])[C@H]1CO1	38.9

**C8H10BN7O5S (±0.3 kcal/mol)**

isomer	relative enthalpy (kcal/mol)
CS(=O)(=O)/C(=C/OB(OC(N)=O)c1nc[nH]n1)c1nc[nH]n1	0.5
CS(=O)(=O)/C(=C\OB(OC(N)=O)c1nc[nH]n1)c1nc[nH]n1	0.0

**C12H13ClF3N4O2P (±0.3 kcal/mol)**

isomer	relative enthalpy (kcal/mol)
CCOc1nc(C#CN)c([P@](CCl)C/C=N\OC(F)F)nc1F	0.0
CCOc1nc(C#CN)c([P@](CCl)C/C=N/OC(F)F)nc1F	1.9